**Dissociation curves, calculated (gas phase, molecules kept rigid in the shapes that they have in contact, zero with the same shapes far apart, ±0.1 kcal/mol)**

C[SiH2][C@@H]1CO1 and COC, C···O:

{"distance_angstrom": 2.87, "interaction_energy_kcal_per_mol": -1.4}
{"distance_angstrom": 3.07, "interaction_energy_kcal_per_mol": -3.5}
{"distance_angstrom": 3.27, "interaction_energy_kcal_per_mol": -4.0}
{"distance_angstrom": 3.47, "interaction_energy_kcal_per_mol": -3.8}
{"distance_angstrom": 3.67, "interaction_energy_kcal_per_mol": -3.3}
{"distance_angstrom": 3.97, "interaction_energy_kcal_per_mol": -2.5}
{"distance_angstrom": 4.27, "interaction_energy_kcal_per_mol": -1.8}
{"distance_angstrom": 4.77, "interaction_energy_kcal_per_mol": -1.1}
{"distance_angstrom": 5.27, "interaction_energy_kcal_per_mol": -0.7}
{"distance_angstrom": 6.27, "interaction_energy_kcal_per_mol": -0.3}
{"distance_angstrom": 7.27, "interaction_energy_kcal_per_mol": -0.2}
{"distance_angstrom": 9.27, "interaction_energy_kcal_per_mol": -0.1}

CBC1CCC1 and N#Cc1ccccc1, B···C:

{"distance_angstrom": 2.75, "interaction_energy_kcal_per_mol": -2.4}
{"distance_angstrom": 2.95, "interaction_energy_kcal_per_mol": -4.5}
{"distance_angstrom": 3.15, "interaction_energy_kcal_per_mol": -5.0}
{"distance_angstrom": 3.35, "interaction_energy_kcal_per_mol": -4.7}
{"distance_angstrom": 3.55, "interaction_energy_kcal_per_mol": -4.1}
{"distance_angstrom": 3.85, "interaction_energy_kcal_per_mol": -3.2}
{"distance_angstrom": 4.15, "interaction_energy_kcal_per_mol": -2.3}
{"distance_angstrom": 4.65, "interaction_energy_kcal_per_mol": -1.4}
{"distance_angstrom": 5.15, "interaction_energy_kcal_per_mol": -0.8}
{"distance_angstrom": 6.15, "interaction_energy_kcal_per_mol": -0.3}
{"distance_angstrom": 7.15, "interaction_energy_kcal_per_mol": -0.2}
{"distance_angstrom": 9.15, "interaction_energy_kcal_per_mol": 0.0}